## Calculated conformers (gas phase, atoms numbered as in the SMILES, hydrogens last, ±0.4 kJ/mol)

### O=C[C@@H](/C=C\c1ccc(Cl)cc1)c1ccco1

conformer: shape, energy above the lowest (kJ/mol)
1: O1-C2-C3-C4 105°; C2-C3-C4-C5 -104°; C4-C5-C6-C7 -142°; C2-C3-C13-C14 -127°, 0.00
2: O1-C2-C3-C4 3°; C2-C3-C4-C5 -142°; C4-C5-C6-C7 143°; C2-C3-C13-C14 -111°, 0.50
3: O1-C2-C3-C4 1°; C2-C3-C4-C5 -133°; C4-C5-C6-C7 137°; C2-C3-C13-C14 107°, 1.97
4: O1-C2-C3-C4 23°; C2-C3-C4-C5 -104°; C4-C5-C6-C7 -133°; C2-C3-C13-C14 116°, 2.37
5: O1-C2-C3-C4 -9°; C2-C3-C4-C5 -127°; C4-C5-C6-C7 -44°; C2-C3-C13-C14 -35°, 2.56

### O=C[C@@H](/C=C/c1ccc(F)cc1)[C@@H]1CO1

1: O1-C2-C3-C4 -3°; C2-C3-C4-C5 -135°; C4-C5-C6-C7 161°; C2-C3-C13-C14 139°, 0.00
2: O1-C2-C3-C4 151°; C2-C3-C4-C5 -116°; C4-C5-C6-C7 15°; C2-C3-C13-C14 32°, 0.25
3: O1-C2-C3-C4 111°; C2-C3-C4-C5 101°; C4-C5-C6-C7 13°; C2-C3-C13-C14 28°, 0.47
4: O1-C2-C3-C4 -120°; C2-C3-C4-C5 23°; C4-C5-C6-C7 1°; C2-C3-C13-C14 -95°, 1.03
5: O1-C2-C3-C4 -118°; C2-C3-C4-C5 -129°; C4-C5-C6-C7 4°; C2-C3-C13-C14 -115°, 1.93

### O=C[C@@H](/C=C\c1ccc(F)cc1)[C@H]1CO1

1: O1-C2-C3-C4 -120°; C2-C3-C4-C5 -123°; C4-C5-C6-C7 -45°; C2-C3-C13-C14 92°, 0.00
2: O1-C2-C3-C4 114°; C2-C3-C4-C5 -101°; C4-C5-C6-C7 36°; C2-C3-C13-C14 -147°, 0.20
3: O1-C2-C3-C4 -119°; C2-C3-C4-C5 -109°; C4-C5-C6-C7 80°; C2-C3-C13-C14 95°, 8.94
4: O1-C2-C3-C4 -29°; C2-C3-C4-C5 -142°; C4-C5-C6-C7 85°; C2-C3-C13-C14 -41°, 10.70
5: O1-C2-C3-C4 -143°; C2-C3-C4-C5 27°; C4-C5-C6-C7 49°; C2-C3-C13-C14 89°, 11.11

### O=C[C@@H](/C=C\c1ccc(F)cc1)OC(F)(F)F

1: O1-C2-C3-C4 89°; C2-C3-C4-C5 -106°; C4-C5-C6-C7 40°; C2-C3-O13-C14 86°; C3-O13-C14-F15 65°, 0.00
2: O1-C2-C3-C4 72°; C2-C3-C4-C5 -109°; C4-C5-C6-C7 -138°; C2-C3-O13-C14 146°; C3-O13-C14-F15 180°, 1.52
3: O1-C2-C3-C4 -112°; C2-C3-C4-C5 -114°; C4-C5-C6-C7 -48°; C2-C3-O13-C14 93°; C3-O13-C14-F15 -51°, 10.26
4: O1-C2-C3-C4 -141°; C2-C3-C4-C5 38°; C4-C5-C6-C7 41°; C2-C3-O13-C14 105°; C3-O13-C14-F15 -176°, 13.50

### O=C[C@@H](/C=C\c1ccc([N+](=O)[O-])cc1)CCl

1: O1-C2-C3-C4 -115°; C2-C3-C4-C5 -109°; C4-C5-C6-C7 -50°; C8-C9-N10-O11 -179°; C2-C3-C15-Cl16 174°, 0.00
2: O1-C2-C3-C4 28°; C2-C3-C4-C5 -103°; C4-C5-C6-C7 -134°; C8-C9-N10-O11 0°; C2-C3-C15-Cl16 -61°, 2.40
3: O1-C2-C3-C4 108°; C2-C3-C4-C5 -103°; C4-C5-C6-C7 38°; C8-C9-N10-O11 180°; C2-C3-C15-Cl16 -63°, 2.87
4: O1-C2-C3-C4 113°; C2-C3-C4-C5 -102°; C4-C5-C6-C7 38°; C8-C9-N10-O11 180°; C2-C3-C15-Cl16 179°, 4.54
5: O1-C2-C3-C4 -146°; C2-C3-C4-C5 -119°; C4-C5-C6-C7 -48°; C8-C9-N10-O11 -180°; C2-C3-C15-Cl16 -72°, 7.49

### O=C[C@@H](/C=C/c1ccccc1)[C@H]1CO1

1: O1-C2-C3-C4 -129°; C2-C3-C4-C5 -101°; C4-C5-C6-C7 16°; C2-C3-C12-C13 -159°, 0.00
2: O1-C2-C3-C4 -32°; C2-C3-C4-C5 -134°; C4-C5-C6-C7 174°; C2-C3-C12-C13 -40°, 0.61
3: O1-C2-C3-C4 -114°; C2-C3-C4-C5 -114°; C4-C5-C6-C7 165°; C2-C3-C12-C13 91°, 0.67
4: O1-C2-C3-C4 -117°; C2-C3-C4-C5 -113°; C4-C5-C6-C7 11°; C2-C3-C12-C13 92°, 0.85
5: O1-C2-C3-C4 -120°; C2-C3-C4-C5 24°; C4-C5-C6-C7 0°; C2-C3-C12-C13 92°, 1.59